Proton affinities, computed (gas phase, 298.15 K, from a machine-learned potential, ±0.5 kcal/mol)

CSC1CCC(Cl)CC1:

ion formed: atom | proton affinity (kcal/mol)
C[SH+]C1CCC(Cl)CC1: S | 204.0

CSC1CCC(F)CC1:

C[SH+]C1CCC(F)CC1: S | 204.4

CSC1CCC(OC(F)(F)F)CC1:

C[SH+]C1CCC(OC(F)(F)F)CC1: S | 200.4

CSC1CCC(SC)CC1:

CSC1CCC([SH+]C)CC1: S | 205.4

CSC1CCC([N+](=O)[O-])CC1:

C[SH+]C1CCC([N+](=O)[O-])CC1: S | 200.6

C[Si](C)(C)C1CCC(CO)CC1:

C[Si](C)(C)C1CCC(C[OH2+])CC1: O | 192.8